**Calculated geometry (gas phase, Å, at the energy minimum)**

44
C16H22N4O2
H 0.853 0.730 0.415
C -3.197 2.802 1.188
N 0.984 2.852 -0.780
H 0.330 -4.903 1.558
H -4.872 3.752 0.252
H 3.463 -4.594 -0.243
C -1.294 2.109 -0.009
C -1.781 0.692 -0.376
C -0.858 -0.453 -0.151
H 1.835 -5.716 1.106
H 2.948 -2.013 1.373
N 1.702 -3.742 0.494
H -2.373 -1.874 -0.650
H -1.521 2.750 -2.939
H 0.725 3.539 -3.863
H -0.761 2.069 0.948
N 2.628 -1.198 0.871
H 4.061 -0.027 1.796
C -0.514 -2.833 -0.127
C 1.308 -1.354 0.470
H 3.011 0.852 0.687
C 1.498 3.256 -1.918
C -0.339 2.587 -1.055
C -0.613 2.831 -2.371
H -3.630 1.799 1.146
H 2.248 -4.255 -1.493
C -1.347 -1.741 -0.339
H 3.173 -2.926 -0.762
C 0.465 -0.266 0.264
H 2.520 3.552 -2.078
C 2.702 -3.885 -0.565
C 0.812 -2.662 0.259
O -2.890 0.536 -0.842
C 3.037 0.069 1.443
C -4.283 3.848 1.162
H 0.582 -5.455 -0.113
H 2.403 0.385 2.277
N 0.572 3.265 -2.911
C 1.070 -5.019 0.769
H -3.852 4.847 1.194
O -2.362 3.018 0.061
H -2.597 2.882 2.102
H -0.904 -3.830 -0.271
H -4.944 3.725 2.019
SMILES: CCO[C@@H](C(=O)c1ccc(N(C)C)c(NC)c1)c1c[nH]cn1